**Enthalpies of isomers, calculated (gas phase, 298.15 K)**

**C12H17NS (±1 kJ/mol)**

isomer: enthalpy above the lowest of these (kJ/mol)
CN(/C=C\C1CCC1)Cc1cccs1: 13.3
CN(/C=C/C1CCC1)Cc1cccs1: 0.0

**C10H10N4O3 (±3 kJ/mol)**

CCOc1cnoc1C#C[C@H](C)c1nnno1: 331.9
N#Cc1ccc([C@H](N)C(=O)NC[N+](=O)[O-])cc1: 7.5
N#C[C@](N)(CC(N)=O)c1ccc([N+](=O)[O-])cc1: 0.0

**C7H9NO (±0.8 kJ/mol)**

C#CC/C=C\CC(N)=O: 4.5
C#CC/C=C/CC(N)=O: 0.0

**C14H19N7O2S (±4 kJ/mol)**

O=C(Oc1nnnn1CCCc1nnsn1)[C@H]1CC[C@@H]2CC[C@@H]2C1: 41.7
O=S(=O)(C[C@H]1CCN[C@@H]1N/C=C\n1ncnn1)Nc1ccccc1: 0.0

**C10H15NO2 (±1 kJ/mol)**

NC(=O)[C@H]1C[C@@H](C2CC2)CCC1=O: 0.9
NC(=O)[C@H]1C[C@H](C2CC2)CCC1=O: 0.0

**C15H17BN2O5 (±1.4 kJ/mol)**

C#C/C(=C\C(=O)O)c1cc(CC(=O)[C@H]2CC[C@H](B(O)O)C2)[nH]n1: 10.4
C#C/C(=C\C(=O)O)c1cc(CC(=O)[C@H]2CC[C@@H](B(O)O)C2)[nH]n1: 5.3
C#C/C(=C/C(=O)O)c1cc(CC(=O)[C@H]2CC[C@H](B(O)O)C2)[nH]n1: 1.9
C#C/C(=C/C(=O)O)c1cc(CC(=O)[C@H]2CC[C@@H](B(O)O)C2)[nH]n1: 0.0